## Computed isomers (isolated molecules, 298.15 K)

### C11H9F3N2O3 (±0.013 eV)

{"isomer": "CCOc1ccc(/C(=N\\O)C(F)(F)F)c2oncc12", "enthalpy_above_the_lowest_of_these_ev": 0.000}
{"isomer": "CCOc1ccc(/C(=N/O)C(F)(F)F)c2oncc12", "enthalpy_above_the_lowest_of_these_ev": 0.119}

### C7H14O4S (±0.02 eV)

{"isomer": "CC(C)CC(=O)[C@H](O)S(C)(=O)=O", "enthalpy_above_the_lowest_of_these_ev": 0.450}
{"isomer": "CO[C@H]1CCC[C@H](S(C)(=O)=O)O1", "enthalpy_above_the_lowest_of_these_ev": 0.890}
{"isomer": "CS(=O)(=O)[C@H](CC=O)CCCO", "enthalpy_above_the_lowest_of_these_ev": 0.829}
{"isomer": "COC(=O)C[C@H](C)CS(C)(=O)=O", "enthalpy_above_the_lowest_of_these_ev": 0.039}
{"isomer": "C=C(C)[C@H](O)[C@H](O)CS(C)(=O)=O", "enthalpy_above_the_lowest_of_these_ev": 0.882}
{"isomer": "C=CCCOCOCS(C)(=O)=O", "enthalpy_above_the_lowest_of_these_ev": 1.970}
{"isomer": "CC(=O)OCCCCS(C)(=O)=O", "enthalpy_above_the_lowest_of_these_ev": 0.000}
{"isomer": "COC(C[S@](C)=O)(OC)[C@@H]1CO1", "enthalpy_above_the_lowest_of_these_ev": 3.037}

### C7H12N2O3 (±0.01 eV)

{"isomer": "CC(=O)NCOC(=O)/C=C\\CN", "enthalpy_above_the_lowest_of_these_ev": 0.096}
{"isomer": "CC(=O)NCOC(=O)/C=C/CN", "enthalpy_above_the_lowest_of_these_ev": 0.000}

### C18H34NPS2 (±0.014 eV)

{"isomer": "CP(C)[C@H]1CCCS[C@H]2[C@@H]1CN[C@]1(C(C)(C)C)CCSC[C@H]21", "enthalpy_above_the_lowest_of_these_ev": 0.000}
{"isomer": "CP(C)[C@H]1CCCS[C@H]2[C@@H]1CN[C@@]1(C(C)(C)C)CCSC[C@H]21", "enthalpy_above_the_lowest_of_these_ev": 0.283}
{"isomer": "CP(C)[C@H]1CCCS[C@H]2[C@H]1CN[C@@]1(C(C)(C)C)CCSC[C@H]21", "enthalpy_above_the_lowest_of_these_ev": 0.290}
{"isomer": "CP(C)[C@H]1CCCS[C@H]2[C@@H]1CN[C@]1(C(C)(C)C)CCSC[C@@H]21", "enthalpy_above_the_lowest_of_these_ev": 0.226}

### C9H13BrO (±0.009 eV)

{"isomer": "CC(=O)C[C@H]1CCC=C[C@H]1Br", "enthalpy_above_the_lowest_of_these_ev": 0.000}
{"isomer": "CC(=O)C[C@H]1CCC=C[C@@H]1Br", "enthalpy_above_the_lowest_of_these_ev": 0.052}

### C11H19NO2 (±0.01 eV)

{"isomer": "C[C@H]1O[C@H]1C(=O)NC1CCCCCC1", "enthalpy_above_the_lowest_of_these_ev": 0.029}
{"isomer": "C[C@H]1O[C@@H]1C(=O)NC1CCCCCC1", "enthalpy_above_the_lowest_of_these_ev": 0.000}

### C6H10BN5O3 (±0.011 eV)

{"isomer": "OB(O)[C@H]1CCC[C@H]1/N=N/c1nnno1", "enthalpy_above_the_lowest_of_these_ev": 0.029}
{"isomer": "OB(O)[C@H]1CCC[C@@H]1/N=N/c1nnno1", "enthalpy_above_the_lowest_of_these_ev": 0.000}
{"isomer": "OB(O)[C@H]1CCC[C@@H]1/N=N\\c1nnno1", "enthalpy_above_the_lowest_of_these_ev": 0.298}
{"isomer": "OB(O)[C@H]1CCC[C@H]1/N=N\\c1nnno1", "enthalpy_above_the_lowest_of_these_ev": 0.162}

### C4H10N2O2S (±0.008 eV)

{"isomer": "CS(=O)(=O)[C@H]1C[N@]1CN", "enthalpy_above_the_lowest_of_these_ev": 0.000}
{"isomer": "CS(=O)(=O)[C@H]1C[N@@]1CN", "enthalpy_above_the_lowest_of_these_ev": 0.078}